**Computed reaction energies (gas phase, 298.15 K, ±3 kJ/mol)**

reaction,type,heat of reaction (kJ/mol),ΔG (kJ/mol)
O=S(=O)(NCCO)c1cccc(O)c1 + C (methane) ⇌ CCO (ethanol) + CNS(=O)(=O)c1cccc(O)c1,exchange of groups with methane,26.0,11.7
O=S(=O)(NCCO)c1cccc(O)c1 + O[N+](=O)[O-] (nitric acid) ⇌ O=[N+]([O-])c1cc(O)cc(S(=O)(=O)NCCO)c1 + O (water),nitration of the aromatic ring with nitric acid,-116.2,-112.8
O=S(=O)(NCCO)c1cccc(O)c1 + ClCl (chlorine) ⇌ O=S(=O)(NC(Cl)CO)c1cccc(O)c1 + Cl (hydrogen chloride),chlorination of a saturated carbon,-126.4,-122.5
O=S(=O)(NCCO)c1cccc(O)c1 + C (methane) ⇌ CCNS(=O)(=O)c1cccc(O)c1 + CO (methanol),exchange of groups with methane,30.7,17.3